# Calculated enthalpies of homolysis of CC(C)c1nsc(N(C)C2Cc3nonc3C3CCC32)c1Cl (isolated molecules, 298.15 K, ±0.03 eV)

bond	radicals formed	enthalpy of homolysis (eV)
C-C	methyl radical ([CH3]) + C[CH]c1nsc(N(C)C2Cc3nonc3C3CCC32)c1Cl	3.440
C-C	isopropyl radical (C[CH]C) + CN(c1sn[c]c1Cl)C1Cc2nonc2C2CCC21	4.481
C-N	CC(C)c1ns[c]c1Cl + C[N]C1Cc2nonc2C2CCC12	4.312
C-N	CC(C)c1nsc([N]C2Cc3nonc3C3CCC23)c1Cl + methyl radical ([CH3])	2.807
C-N	C[N]c1snc(C(C)C)c1Cl + [CH]1Cc2nonc2C2CCC12	2.826
C-Cl	CC(C)c1[c]c(N(C)C2Cc3nonc3C3CCC32)sn1 + chlorine atom ([Cl])	4.182
C-H	[CH2]C(C)c1nsc(N(C)C2Cc3nonc3C3CCC32)c1Cl + hydrogen atom ([H])	4.486
C-H	C[C](C)c1nsc(N(C)C2Cc3nonc3C3CCC32)c1Cl + hydrogen atom ([H])	3.883
C-H	[CH2]N(c1snc(C(C)C)c1Cl)C1Cc2nonc2C2CCC21 + hydrogen atom ([H])	3.986
C-H	CC(C)c1nsc(N(C)[C]2Cc3nonc3C3CCC23)c1Cl + hydrogen atom ([H])	3.988
C-H	CC(C)c1nsc(N(C)C2[CH]c3nonc3C3CCC32)c1Cl + hydrogen atom ([H])	4.062
C-H	CC(C)c1nsc(N(C)C2Cc3nonc3[C]3CCC32)c1Cl + hydrogen atom ([H])	3.968
C-H	CC(C)c1nsc(N(C)C2Cc3nonc3C3[CH]CC32)c1Cl + hydrogen atom ([H])	4.414
C-H	CC(C)c1nsc(N(C)C2Cc3nonc3C3C[CH]C32)c1Cl + hydrogen atom ([H])	4.346
C-H	CC(C)c1nsc(N(C)C2Cc3nonc3C3CC[C]32)c1Cl + hydrogen atom ([H])	4.341